## Computed conformers (gas phase, atoms numbered as in the SMILES, hydrogens last, from a machine-learned potential, ±0.4 kJ/mol)

### C[C@H]1CCC[C@H]1S(=O)(=O)CCOc1cncnn1

| conformer | shape | relative energy (kJ/mol) |
| --- | --- | --- |
| 1 | C5-C6-S7-O8 84°; C6-S7-C10-C11 78°; S7-C10-C11-O12 -167°; C10-C11-O12-C13 78°; C11-O12-C13-C14 178° | 0.00 |
| 2 | C5-C6-S7-O8 -52°; C6-S7-C10-C11 76°; S7-C10-C11-O12 -69°; C10-C11-O12-C13 -75°; C11-O12-C13-C14 179° | 0.93 |
| 3 | C5-C6-S7-O8 42°; C6-S7-C10-C11 167°; S7-C10-C11-O12 52°; C10-C11-O12-C13 68°; C11-O12-C13-C14 -171° | 2.61 |
| 4 | C5-C6-S7-O8 30°; C6-S7-C10-C11 61°; S7-C10-C11-O12 -88°; C10-C11-O12-C13 179°; C11-O12-C13-C14 -179° | 6.51 |

### CP(C)COC(=S)COc1ccccc1

| conformer | shape | relative energy (kJ/mol) |
| --- | --- | --- |
| 1 | C1-P2-C4-O5 56°; P2-C4-O5-C6 -117°; C4-O5-C6-S7 1°; O5-C6-C8-O9 -33°; C6-C8-O9-C10 -70° | 0.00 |
| 2 | C1-P2-C4-O5 -73°; P2-C4-O5-C6 -85°; C4-O5-C6-S7 -8°; O5-C6-C8-O9 -21°; C6-C8-O9-C10 -66° | 2.14 |
| 3 | C1-P2-C4-O5 50°; P2-C4-O5-C6 170°; C4-O5-C6-S7 -1°; O5-C6-C8-O9 152°; C6-C8-O9-C10 -73° | 9.75 |
| 4 | C1-P2-C4-O5 -75°; P2-C4-O5-C6 -179°; C4-O5-C6-S7 -2°; O5-C6-C8-O9 -24°; C6-C8-O9-C10 -70° | 10.13 |
| 5 | C1-P2-C4-O5 50°; P2-C4-O5-C6 -176°; C4-O5-C6-S7 -3°; O5-C6-C8-O9 -42°; C6-C8-O9-C10 176° | 10.17 |

### CC(C)c1ccc(C=O)[nH]1

| conformer | shape | relative energy (kJ/mol) |
| --- | --- | --- |
| 1 | C1-C2-C4-C5 -118°; C6-C7-C8-O9 -180° | 0.00 |
| 2 | C1-C2-C4-C5 -62°; C6-C7-C8-O9 -180° | 1.48 |
| 3 | C1-C2-C4-C5 117°; C6-C7-C8-O9 0° | 17.58 |
| 4 | C1-C2-C4-C5 62°; C6-C7-C8-O9 0° | 18.74 |

### O=C(Nc1ccc2ccccc2c1)NC1CCCCC1

| conformer | shape | relative energy (kJ/mol) |
| --- | --- | --- |
| 1 | O1-C2-N3-C4 173°; C2-N3-C4-C5 -134°; O1-C2-N14-C15 -11°; C2-N14-C15-C16 -79°; N14 on C15 equatorial | 0.00 |
| 2 | O1-C2-N3-C4 -1°; C2-N3-C4-C5 171°; O1-C2-N14-C15 10°; C2-N14-C15-C16 74°; N14 on C15 equatorial | 0.67 |
| 3 | O1-C2-N3-C4 -3°; C2-N3-C4-C5 21°; O1-C2-N14-C15 -12°; C2-N14-C15-C16 162°; N14 on C15 equatorial | 2.41 |
| 4 | O1-C2-N3-C4 179°; C2-N3-C4-C5 139°; O1-C2-N14-C15 2°; C2-N14-C15-C16 -80°; N14 on C15 axial | 2.63 |
| 5 | O1-C2-N3-C4 176°; C2-N3-C4-C5 -134°; O1-C2-N14-C15 -11°; C2-N14-C15-C16 165°; N14 on C15 axial | 2.68 |

### CN(C)CN(c1ccccc1NN)c1cccc2ccnnc12

| conformer | shape | relative energy (kJ/mol) |
| --- | --- | --- |
| 1 | C1-N2-C4-N5 -74°; N2-C4-N5-C6 -89°; C4-N5-C6-C7 -105°; C10-C11-N12-N13 17°; C11-N12-N13-H37 -148°; hydrogen bond N12-H···N2 1.94 Å | 0.00 |
| 2 | C1-N2-C4-N5 -166°; N2-C4-N5-C6 59°; C4-N5-C6-C7 33°; C10-C11-N12-N13 -24°; C11-N12-N13-H37 -90° | 1.00 |
| 3 | C1-N2-C4-N5 -78°; N2-C4-N5-C6 -101°; C4-N5-C6-C7 -128°; C10-C11-N12-N13 -23°; C11-N12-N13-H37 -39°; hydrogen bond N12-H···N2 1.94 Å | 4.96 |
| 4 | C1-N2-C4-N5 161°; N2-C4-N5-C6 -103°; C4-N5-C6-C7 -126°; C10-C11-N12-N13 -26°; C11-N12-N13-H37 -98°; hydrogen bond N12-H···N2 1.96 Å | 7.34 |
| 5 | C1-N2-C4-N5 -168°; N2-C4-N5-C6 102°; C4-N5-C6-C7 107°; C10-C11-N12-N13 55°; C11-N12-N13-H37 -81°; hydrogen bond N12-H···N2 2.13 Å | 7.64 |

### O=[N+]([O-])Cc1cccc(CCO)c1

| conformer | shape | relative energy (kJ/mol) |
| --- | --- | --- |
| 1 | O1-N2-C4-C5 -74°; N2-C4-C5-C6 -89°; C8-C9-C10-C11 93°; C9-C10-C11-O12 66°; C10-C11-O12-H23 -69° | 0.00 |
| 2 | O1-N2-C4-C5 84°; N2-C4-C5-C6 87°; C8-C9-C10-C11 -93°; C9-C10-C11-O12 63°; C10-C11-O12-H23 -65° | 0.36 |
| 3 | O1-N2-C4-C5 -90°; N2-C4-C5-C6 93°; C8-C9-C10-C11 96°; C9-C10-C11-O12 -62°; C10-C11-O12-H23 60° | 0.78 |
| 4 | O1-N2-C4-C5 88°; N2-C4-C5-C6 -85°; C8-C9-C10-C11 -82°; C9-C10-C11-O12 -62°; C10-C11-O12-H23 61° | 1.03 |
| 5 | O1-N2-C4-C5 -93°; N2-C4-C5-C6 89°; C8-C9-C10-C11 -95°; C9-C10-C11-O12 -179°; C10-C11-O12-H23 179° | 3.85 |